Calculated positions (Å), relaxed positions (Å), forces (kJ/mol/Å, ±0.9) and work on the way back, half of force times distance (kJ/mol), distorted molecules. Atoms in the order of the SMILES, hydrogens last

CS[C@@H]1C(=O)N[C@@H]1P(C)C

{"atoms": ["C", "S", "C", "C", "O", "N", "C", "P", "C", "C", "H", "H", "H", "H", "H", "H", "H", "H", "H", "H", "H", "H"],
 "positions": [[-0.202, 1.578, 2.392], [0.868, 2.066, 0.99], [-0.24, 1.564, -0.404], [-1.613, 1.706, -0.241], [-2.55, 2.432, -0.005], [-1.774, 0.29, -0.599], [-0.436, -0.007, -0.833], [0.477, -1.094, 0.291], [-0.211, -2.685, -0.746], [2.18, -1.036, -0.58], [-1.153, 2.168, 2.335], [-0.393, 0.627, 2.387], [0.345, 2.026, 3.233], [0.194, 2.233, -1.235], [-2.481, -0.246, -0.764], [-0.112, 0.042, -1.939], [-0.045, -2.634, -1.702], [-1.284, -2.704, -0.452], [0.241, -3.413, -0.275], [2.24, -1.056, -1.565], [2.761, -1.936, -0.088], [2.655, -0.194, -0.253]],
 "relaxed_positions": [[-0.189, 1.673, 2.365], [0.879, 2.132, 0.985], [-0.113, 1.646, -0.424], [-1.648, 1.662, -0.264], [-2.471, 2.477, 0.048], [-1.726, 0.341, -0.612], [-0.288, 0.145, -0.832], [0.5, -1.137, 0.241], [-0.183, -2.608, -0.627], [2.169, -1.094, -0.522], [-1.139, 2.197, 2.294], [-0.338, 0.598, 2.405], [0.337, 1.998, 3.261], [0.21, 2.263, -1.26], [-2.524, -0.237, -0.815], [-0.041, -0.033, -1.884], [-0.024, -2.564, -1.705], [-1.252, -2.694, -0.424], [0.296, -3.506, -0.237], [2.121, -1.146, -1.61], [2.752, -1.937, -0.155], [2.672, -0.176, -0.223]],
 "forces": [[51.6, 678.6, -27.7], [-104.6, -58.8, -25.8], [626.7, 141.5, -110.2], [-646.8, -314.8, -51.3], [156.7, 57.2, 20.0], [319.3, 474.5, 186.4], [257.2, 354.7, -119.6], [31.5, -211.6, -262.8], [-302.2, 441.2, 516.6], [-84.0, -321.5, 546.2], [70.0, -51.9, -9.4], [-65.1, -519.4, 40.6], [-20.6, -80.0, 8.0], [-76.1, -105.6, 86.7], [-533.5, -353.3, -113.8], [-41.2, -92.5, 131.4], [86.7, 45.7, -501.7], [57.8, -12.3, -53.0], [214.8, -402.0, 191.3], [-26.6, -48.7, -439.3], [-97.8, 154.9, -113.2], [126.1, 224.1, 100.7]],
 "work": [[32.9], [-2.5], [46.7], [18.8], [8.0], [18.6], [45.9], [11.5], [43.5], [25.6], [-0.1], [6.1], [1.3], [-3.3], [12.8], [5.6], [3.3], [0.1], [28.2], [13.7], [4.2], [4.6]]}

Sum of the work: 325.6 kJ/mol. Energy above the relaxed shape: 314.5 kJ/mol

N[C@@H]1CC[C@@H]1c1ccc(C(F)(F)F)cc1

{"atoms": ["N", "C", "C", "C", "C", "C", "C", "C", "C", "C", "F", "F", "F", "C", "C", "H", "H", "H", "H", "H", "H", "H", "H", "H", "H", "H", "H"],
 "positions": [[-1.865, 0.051, 1.977], [-2.463, -0.078, 0.66], [-2.571, -1.513, 0.116], [-2.314, -0.972, -1.28], [-1.682, 0.299, -0.698], [-0.216, 0.326, -0.535], [0.45, 1.547, -0.294], [1.798, 1.606, -0.063], [2.521, 0.457, -0.053], [4.017, 0.56, 0.243], [4.549, 1.702, -0.189], [4.283, 0.428, 1.547], [4.723, -0.462, -0.365], [1.921, -0.768, -0.287], [0.605, -0.833, -0.511], [-0.956, -0.326, 1.995], [-1.853, 0.987, 2.278], [-3.421, 0.409, 0.665], [-3.556, -2.036, 0.288], [-1.764, -2.12, 0.492], [-3.209, -0.731, -1.856], [-1.633, -1.555, -1.952], [-2.032, 1.277, -1.08], [-0.156, 2.473, -0.289], [2.243, 2.601, 0.108], [2.565, -1.679, -0.313], [0.127, -1.787, -0.703]],
 "relaxed_positions": [[-1.881, 0.043, 1.981], [-2.462, -0.091, 0.674], [-2.606, -1.516, 0.124], [-2.309, -0.967, -1.288], [-1.699, 0.305, -0.658], [-0.211, 0.334, -0.5], [0.422, 1.559, -0.269], [1.79, 1.639, -0.057], [2.555, 0.477, -0.068], [4.024, 0.549, 0.213], [4.56, 1.7, -0.207], [4.282, 0.462, 1.528], [4.699, -0.445, -0.377], [1.949, -0.752, -0.293], [0.577, -0.819, -0.508], [-0.936, -0.318, 1.996], [-1.839, 1.01, 2.275], [-3.427, 0.416, 0.672], [-3.549, -2.027, 0.296], [-1.794, -2.145, 0.492], [-3.222, -0.732, -1.83], [-1.663, -1.556, -1.935], [-2.025, 1.25, -1.091], [-0.17, 2.465, -0.271], [2.262, 2.596, 0.107], [2.546, -1.652, -0.31], [0.127, -1.783, -0.695]],
 "forces": [[-158.0, -65.9, -91.7], [109.2, -51.0, 40.1], [-180.3, -23.1, 35.3], [99.3, -31.7, -147.7], [-86.8, 80.4, 55.2], [146.5, 14.8, 33.4], [-206.3, 11.7, -27.7], [3.3, 172.4, 24.3], [206.5, -17.1, 22.2], [6.4, -148.4, -72.5], [-10.1, -10.1, 22.7], [-5.6, 31.4, -4.3], [-70.0, 94.1, 38.7], [276.4, -101.1, 29.0], [-301.0, 9.0, -56.4], [117.2, -36.3, 4.0], [14.9, 111.6, 41.6], [-37.6, 25.6, -5.7], [107.9, 41.8, -8.4], [23.3, -23.5, 8.5], [-4.1, -12.3, 21.3], [-63.5, 35.4, 53.6], [22.2, -53.0, -10.6], [46.5, -57.9, -4.7], [-3.3, -75.6, -8.4], [-68.6, 81.1, 7.4], [15.2, -2.4, 0.5]],
 "work": [[1.3], [0.7], [3.3], [0.8], [2.1], [1.0], [2.6], [2.9], [3.2], [1.9], [-0.2], [0.6], [1.4], [3.0], [4.2], [1.0], [1.3], [0.2], [0.5], [-0.1], [0.3], [1.4], [0.9], [-0.1], [0.2], [1.8], [0.0]]}

Sum of the work: 36.1 kJ/mol. Energy above the relaxed shape: 35.9 kJ/mol